# Computed geometry of CC(=O)N[C@H]1NC[C@H](OCP(C)C)C[C@H]1Cc1nnon1, C12H22N5O3P (gas phase, Å, at the energy minimum)

Rotational constants (GHz): 0.524, 0.149, 0.131

43
CC(=O)N[C@H]1NC[C@H](OCP(C)C)C[C@H]1Cc1nnon1 C12H22N5O3P
C 2.6926 1.3174 3.6144
C 1.9747 0.2245 2.8639
O 1.7088 -0.8512 3.3744
N 1.6595 0.4982 1.5676
C 0.9227 -0.4861 0.7749
N -0.4475 -0.6805 1.2031
C -1.2584 0.5228 1.0933
C -1.3146 0.9943 -0.3568
O -1.9613 0.0474 -1.1927
C -3.3750 0.0868 -1.1244
P -4.1440 -1.5092 -1.6370
C -3.1536 -1.8488 -3.1445
C -3.2895 -2.6167 -0.4492
C 0.0919 1.1757 -0.9117
C 0.9059 -0.1014 -0.7033
C 2.2833 -0.0915 -1.3785
C 3.3175 0.8069 -0.7993
N 3.1601 2.1684 -0.5920
N 4.2279 2.6026 -0.0926
O 5.1081 1.5432 0.0290
N 4.5003 0.4174 -0.4300
H 2.1482 1.5287 4.5313
H 2.8037 2.2319 3.0349
H 3.6790 0.9501 3.8896
H 1.7441 1.4472 1.2493
H 1.4387 -1.4355 0.9141
H -0.4394 -1.0256 2.1544
H -0.8793 1.3569 1.7030
H -2.2605 0.2930 1.4542
H -1.8526 1.9484 -0.4006
H -3.7186 0.2843 -0.1031
H -3.7600 0.8917 -1.7612
H -3.4184 -1.1362 -3.9250
H -2.0850 -1.7844 -2.9463
H -3.3977 -2.8474 -3.5050
H -3.7388 -2.5069 0.5377
H -2.2250 -2.3926 -0.3819
H -3.4310 -3.6500 -0.7650
H 0.5629 2.0362 -0.4327
H 0.0248 1.4046 -1.9763
H 0.3493 -0.9041 -1.1896
H 2.7024 -1.0970 -1.3650
H 2.1436 0.1865 -2.4253